A relaxed molecule, calculated positions (Å). Atoms in the order of the SMILES, hydrogens last

# C#CCCC(=O)SCOC

atom,x (Å),y (Å),z (Å)
C1,-1.487,-1.113,2.303
C2,-1.284,-1.709,1.275
C3,-1.040,-2.381,0.001
C4,-1.121,-1.404,-1.176
C5,-0.005,-0.385,-1.093
O6,1.142,-0.698,-0.888
S7,-0.556,1.282,-1.332
C8,1.019,2.182,-1.133
O9,1.186,2.752,0.122
C10,1.430,1.796,1.142
H11,-1.666,-0.599,3.215
H12,-1.771,-3.177,-0.137
H13,-0.050,-2.836,0.015
H14,-0.989,-1.948,-2.112
H15,-2.090,-0.907,-1.201
H16,0.994,2.994,-1.855
H17,1.806,1.465,-1.376
H18,2.295,1.178,0.895
H19,0.564,1.149,1.290
H20,1.623,2.358,2.050